Electron affinities of radicals (calculated, isolated molecules, 298.15 K, ±0.02 eV):

radical                   anion                      electron affinity (eV)
CC([CH]C=O)CN             CC([CH-]C=O)CN             1.933
CC([CH]C=O)C[SiH3]        CC([CH-]C=O)C[SiH3]        1.951
CC([CH]C=O)N(C)C          CC([CH-]C=O)N(C)C          1.989
C[C](CC=O)S(C)(=O)=O      C[C-](CC=O)S(C)(=O)=O      2.141
CC([CH]C=O)CC=O           CC([CH-]C=O)CC=O           2.150
CC(CC=O)CC[O]             CC(CC=O)CC[O-]             2.272
CC([CH]C=O)CCO            CC([CH-]C=O)CCO            2.328
CC([CH]C=O)C[N+](=O)[O-]  CC([CH-]C=O)C[N+](=O)[O-]  2.432
[CH2]S(=O)(=O)C(C)CC=O    [CH2-]S(=O)(=O)C(C)CC=O    2.474
CC([CH]C=O)[N+](=O)[O-]   CC([CH-]C=O)[N+](=O)[O-]   2.560
CC([CH]C=O)S(C)(=O)=O     CC([CH-]C=O)S(C)(=O)=O     2.683